# Geometry and vibrations of CC(=O)O[C@H](CC(C)C)c1cccs1, C11H16O2S (computed, isolated molecules, Å, at the energy minimum)

30
CC(=O)O[C@H](CC(C)C)c1cccs1 C11H16O2S
H 0.6298 -1.1055 -0.1192
H 2.0536 2.2191 2.4430
S -2.2367 -0.0876 1.9752
C -0.0567 -0.3260 0.2039
C 0.8510 -0.2908 -2.6886
C -0.4849 -1.9376 2.1453
C -0.8141 -0.8537 1.3785
O 2.3885 -0.5695 1.2549
H 1.6355 -0.5172 -1.9672
H 0.3654 -1.2290 -2.9660
C -0.1691 0.6998 -2.1398
C 1.9369 0.5426 1.1519
H -1.8904 1.8189 -2.8474
C -1.1562 1.1077 -3.2264
C -2.3891 -1.2210 3.2471
C 2.6139 1.7994 1.6094
H -1.6330 0.8926 -0.5745
H 3.6258 1.5702 1.9229
H -3.2070 -1.1441 3.9428
H -1.5333 -0.7205 -1.2612
C -1.3917 -2.1534 3.2175
H 0.3635 1.5931 -1.8054
H 2.6189 2.5354 0.8090
H 1.3304 0.1115 -3.5808
H -1.6959 0.2352 -3.6002
H -0.6416 1.5687 -4.0692
O 0.7366 0.8195 0.6069
H 0.3908 -2.5374 1.9492
H -1.3074 -2.9577 3.9314
C -0.9336 0.1372 -0.9430

Vibrational wavenumbers, cm⁻¹: 29, 39, 49, 52, 75, 83, 90, 180, 193, 217, 237, 262, 284, 301, 332, 405, 424, 444, 527, 537, 595, 602, 642, 667, 713, 725, 770, 829, 847, 855, 878, 921, 933, 944, 964, 979, 988, 1041, 1062, 1072, 1089, 1100, 1151, 1175, 1204, 1226, 1237, 1276, 1283, 1309, 1353, 1365, 1384, 1393, 1409, 1411, 1422, 1428, 1474, 1479, 1480, 1487, 1496, 1502, 1512, 1520, 1579, 1793, 3023, 3025, 3027, 3042, 3065, 3070, 3097, 3104, 3108, 3111, 3116, 3141, 3181, 3216, 3229, 3255
Zero-point energy: 6.828 eV
Entropy at 298.15 K (vibrations below 60 cm^-1 counted as 60): 528.4 J/(mol K)
Rotational constants (GHz): 0.740, 0.449, 0.335